**Conformers of C#CC[C@@H]1CCC(=O)N1 (calculated, isolated molecules, atoms numbered as in the SMILES, hydrogens last, ±0.4 kJ/mol)**

{"conformer": "1", "shape": "C2-C3-C4-C5 177°", "relative_energy_kj_per_mol": 0.0}
{"conformer": "2", "shape": "C2-C3-C4-C5 174°", "relative_energy_kj_per_mol": 1.0}
{"conformer": "3", "shape": "C2-C3-C4-C5 -69°", "relative_energy_kj_per_mol": 2.3}
{"conformer": "4", "shape": "C2-C3-C4-C5 -65°", "relative_energy_kj_per_mol": 2.5}
{"conformer": "5", "shape": "C2-C3-C4-C5 55°", "relative_energy_kj_per_mol": 3.6}